**Computed reaction enthalpies from bond strengths (gas phase, 298.15 K, bond dissociation enthalpies in kJ/mol, machine-learned potential, ±2 kJ/mol)**

CSC1C(=O)NC1CO + water, O → CSC1C(=O)NC1O + methanol, CO
Broken: C-C in CSC1C(=O)NC1CO 364, O-H in water, O 496
Formed: C-O in CSC1C(=O)NC1O 420, C-H in methanol, CO 402
ΔH = 860 - 822 = 38 kJ/mol

NC(=O)C1CC(=O)N1 + chloromethane, CCl → CC1CC(=O)N1 + NC(=O)Cl
Broken: C-C in NC(=O)C1CC(=O)N1 360, C-Cl in chloromethane, CCl 350
Formed: C-C in CC1CC(=O)N1 376, C-Cl in NC(=O)Cl 353
ΔH = 710 - 729 = -19 kJ/mol

O=C(O)CC1CNC1=O + hydrogen chloride, Cl → O=C1NCC1CCl + formic acid, O=CO
Broken: C-C in O=C(O)CC1CNC1=O 388, Cl-H in hydrogen chloride, Cl 431
Formed: C-Cl in O=C1NCC1CCl 351, C-H in formic acid, O=CO 412
ΔH = 819 - 763 = 56 kJ/mol

O=C1CC(C(=O)O)N1 + hydrogen peroxide, OO → O=C(O)O + O=C1CC(O)N1
Broken: C-C in O=C1CC(C(=O)O)N1 374, O-O in hydrogen peroxide, OO 210
Formed: C-O in O=C(O)O 465, C-O in O=C1CC(O)N1 414
ΔH = 584 - 879 = -295 kJ/mol